**Electron affinities of radicals, computed (isolated molecules, 298.15 K, ±3 kJ/mol)**

radical: anion | electron affinity (kJ/mol)
COC(=O)c1cccc(C(=O)[CH]N(C)C)c1: COC(=O)c1cccc(C(=O)[CH-]N(C)C)c1 | 151.2
[CH2]C(=O)c1ccc2ccc(C(F)(F)F)cc2n1: [CH2-]C(=O)c1ccc2ccc(C(F)(F)F)cc2n1 | 226.8